Electron affinities of radicals (calculated, isolated molecules, 298.15 K, machine-learned potential, ±2 kJ/mol)

radical          anion             electron affinity (kJ/mol)
[C]#CC(CS)CCC=C  [C-]#CC(CS)CCC=C  322
C#CC(C[S])CCC=C  C#CC(C[S-])CCC=C  226
[C]#Cc1ccon1     [C-]#Cc1ccon1     347